**Calculated vibrations (isolated molecules, harmonic)**

COC/C=C\c1ccc(F)cc1, C10H11FO

Frequencies (harmonic, cm-1): 47, 55, 100, 115, 160, 205, 246, 289, 330, 398, 421, 430, 445, 492, 569, 626, 651, 718, 753, 789, 836, 852, 872, 965, 982, 995, 998, 1005, 1035, 1089, 1117, 1150, 1181, 1186, 1215, 1225, 1251, 1267, 1286, 1321, 1336, 1400, 1438, 1456, 1480, 1499, 1514, 1530, 1552, 1633, 1656, 1696, 2988, 2994, 3026, 3048, 3143, 3148, 3180, 3183, 3192, 3214, 3217
Zero-point energy: 492 kJ/mol
Entropy at 298.15 K (vibrations below 60 cm^-1 counted as 60): 439.5 J/(mol K)
Rotational constants (GHz): 1.768, 0.498, 0.401

COC/C=C\c1ccco1, C8H10O2

Frequencies (harmonic, cm-1): 31, 87, 94, 112, 199, 216, 235, 312, 439, 458, 601, 606, 640, 738, 749, 754, 819, 880, 900, 941, 975, 1006, 1027, 1037, 1043, 1106, 1174, 1182, 1188, 1205, 1242, 1248, 1262, 1305, 1378, 1426, 1432, 1479, 1499, 1503, 1519, 1535, 1605, 1704, 2982, 2993, 3012, 3047, 3141, 3178, 3196, 3258, 3269, 3292
Zero-point energy: 432 kJ/mol
Entropy at 298.15 K (vibrations below 60 cm^-1 counted as 60): 410.6 J/(mol K)
Rotational constants (GHz): 3.567, 0.644, 0.550